## Dissociation curves of chloroform (ClC(Cl)Cl) and OC=O, Cl···H, calculated (gas phase, molecules kept rigid in the shapes that they have in contact, zero with the same shapes far apart, machine-learned potential, ±0.1 kcal/mol)

distance (Å)  energy (kcal/mol)
2.03          -2.1
2.23          -5.4
2.43          -6.2
2.63          -5.8
2.83          -5.0
3.13          -3.8
3.43          -2.8
3.93          -1.6
4.43          -1.0
5.43          -0.4
6.43          -0.2
8.43          -0.1